## Isomers, computed (gas phase, 298.15 K)

### C17H23NO2S (±0.013 eV)

isomer                                   ΔH relative to the lowest isomer listed (eV)
O=C(N[C@@]12CCCCCC[C@@H]1OCC2)c1ccccc1S  0.057
O=C(N[C@@]12CCCCCC[C@H]1OCC2)c1ccccc1S   0.000

### C4H8BNO5 (±0.02 eV)

isomer               ΔH relative to the lowest isomer listed (eV)
NC(=O)COC(=O)CB(O)O  0.000
NC(=O)CC(=O)OCB(O)O  0.179

### C13H15ClS (±0.011 eV)

isomer                           ΔH relative to the lowest isomer listed (eV)
C=C[C@@H](S/C=C\CCl)c1ccc(C)cc1  0.000
C=C[C@@H](S/C=C/CCl)c1ccc(C)cc1  0.025

### C6H12O3Si (±0.02 eV)

isomer                      ΔH relative to the lowest isomer listed (eV)
O=CC[C@@H]([SiH3])CCC(=O)O  1.949
C=CCCO[SiH2]OC(C)=O         0.000
O=C(OC[SiH3])OCC1CC1        3.083
O=C(O)C[SiH2]OCC1CC1        1.281
CCCC(=O)OC(=O)C[SiH3]       1.637
COC/C(O)=C/C(=O)C[SiH3]     2.826
O=C(/C=C(\O)[SiH3])CCCO     2.670
CC(=O)CCO[SiH2][C@@H]1CO1   2.580
C[C@@H](C[SiH3])OC(=O)CC=O  2.199
CC(=O)CO[SiH2]CC(C)=O       0.944
COC(=O)[C@@H](C[SiH3])CC=O  2.296
CC(=O)OCO[SiH2]C1CC1        1.574

### C10H12N2 (±0.01 eV)

isomer                ΔH relative to the lowest isomer listed (eV)
C=CC/N=C/c1ccc(N)cc1  0.000
C=CC/N=C\c1ccc(N)cc1  0.230

### C8H14NO2P (±0.01 eV)

isomer                                ΔH relative to the lowest isomer listed (eV)
CP(C)[C@@H]1CCC=C[C@H]1[N+](=O)[O-]   0.000
CP(C)[C@@H]1CCC=C[C@@H]1[N+](=O)[O-]  0.034

### C7H8OS (±0.018 eV)

isomer            ΔH relative to the lowest isomer listed (eV)
C#CCC(=C=O)CSC    2.809
CC(=O)c1cscc1C    0.000
Oc1cscc1C1CC1     1.145
C/C(O)=C/c1cccs1  0.446
C#CCCC(=O)/C=C\S  2.232
CSc1cccc(O)c1     0.050

### C8H11FO (±0.009 eV)

isomer                            ΔH relative to the lowest isomer listed (eV)
FC[C@@H]1C[C@H]1/C=C/[C@H]1CO1    0.006
FC[C@@H]1C[C@H]1/C=C/[C@@H]1CO1   0.000
FC[C@@H]1C[C@@H]1/C=C/[C@H]1CO1   0.028
FC[C@@H]1C[C@@H]1/C=C\[C@@H]1CO1  0.111